**Bonds broken and formed (calculated, isolated molecules, 298.15 K, bond dissociation enthalpies in kJ/mol, ±2 kJ/mol)**

CCc1ccc(C(F)(F)F)cc1 + hydrogen sulfide (S) -> CCc1ccc(S)cc1 + fluoroform (FC(F)F)
Broken: C-C in CCc1ccc(C(F)(F)F)cc1 465.2, S-H in hydrogen sulfide (S) 380.5
Formed: C-S in CCc1ccc(S)cc1 367.4, C-H in fluoroform (FC(F)F) 446.1
ΔH = 845.7 - 813.5 = 32.2 kJ/mol

CCCC(=O)N(C)CC(C)C + hydrogen bromide (Br) -> CCCC(=O)N(C)CC(C)Br + methane (C)
Broken: C-C in CCCC(=O)N(C)CC(C)C 370.4, Br-H in hydrogen bromide (Br) 364.7
Formed: C-Br in CCCC(=O)N(C)CC(C)Br 301.1, C-H in methane (C) 438.0
ΔH = 735.1 - 739.1 = -4.0 kJ/mol

OCc1cc(-c2cccs2)no1 + water (O) -> hydrogen peroxide (OO) + Cc1cc(-c2cccs2)no1
Broken: O-C in OCc1cc(-c2cccs2)no1 333.2, O-H in water (O) 496.4
Formed: O-O in hydrogen peroxide (OO) 209.5, C-H in Cc1cc(-c2cccs2)no1 378.6
ΔH = 829.6 - 588.1 = 241.5 kJ/mol

chlorocyclobutane (ClC1CCC1) + chlorine (ClCl) -> ClC1CCC1Cl + hydrogen chloride (Cl)
Broken: C-H in chlorocyclobutane (ClC1CCC1) 420.5, Cl-Cl in chlorine (ClCl) 242.0
Formed: C-Cl in ClC1CCC1Cl 361.0, H-Cl in hydrogen chloride (Cl) 431.1
ΔH = 662.5 - 792.1 = -129.6 kJ/mol